Electron affinities of radicals, computed (gas phase, 298.15 K, machine-learned potential, ±0.019 eV)

radical: anion | electron affinity (eV)
- O=C(O)[CH]BCBr: O=C(O)[CH-]BCBr | 3.182
- CCSCC[NH]: CCSCC[NH-] | 1.035